**Enthalpies of isomers (computed, isolated molecules, 298.15 K, from a machine-learned potential, ±0.19 kcal/mol)**

C6H7PS

isomer         ΔH relative to the lowest isomer listed (kcal/mol)
P/C=C\c1cccs1  1.5
P/C=C/c1cccs1  0.0

C5H8O3

isomer                 ΔH relative to the lowest isomer listed (kcal/mol)
O=C[C@@H]1O[C@@H]1CCO  1.4
O=C[C@@H]1O[C@H]1CCO   0.0

C6H6F3N

isomer                       ΔH relative to the lowest isomer listed (kcal/mol)
C#CC[C@@H]1N[C@@H]1C(F)(F)F  2.9
C#CC[C@@H]1N[C@H]1C(F)(F)F   0.0

C11H23N7O3S2

isomer                                                    ΔH relative to the lowest isomer listed (kcal/mol)
CN(C)[C@@H](CO)[C@]1(N(C)c2nnsn2)CC[C@@H](S(N)(=O)=O)CN1  0.0
CN(C)[C@@H](CO)[C@@]1(N(C)c2nnsn2)CC[C@H](S(N)(=O)=O)CN1  0.6